**Bond lengths and angles (calculated, gas phase, atoms numbered as in the SMILES, hydrogens last)**

N[C@H]1CCC[C@H]2[C@H]3C[C@@H](OC(F)(F)F)CC[C@H]3C[C@@H]21

bond,length (Å)
N1-C2,1.461
C2-C3,1.525
C3-C4,1.528
C4-C5,1.530
C5-C6,1.519
C6-C7,1.536
C7-C8,1.526
C8-C9,1.517
C9-O10,1.457
O10-C11,1.331
C11-F12,1.322
C11-F13,1.342
C11-F14,1.342
C9-C15,1.533
C15-C16,1.522
C16-C17,1.527
C17-C18,1.547
C18-C19,1.525
C19-C2,1.516
C19-C6,1.526
C17-C7,1.565
N1-H20,1.012
N1-H21,1.012
C2-H22,1.102
C3-H23,1.093
C3-H24,1.093
C4-H25,1.091
C4-H26,1.094
C5-H27,1.092
C5-H28,1.093
C6-H29,1.099
C7-H30,1.093
C8-H31,1.090
C8-H32,1.092
C9-H33,1.090
C15-H34,1.093
C15-H35,1.088
C16-H36,1.093
C16-H37,1.091
C17-H38,1.092
C18-H39,1.091
C18-H40,1.094
C19-H41,1.097

angle,value (degrees)
N1-C2-C3,109.4
N1-C2-C19,110.2
C3-C2-C19,109.1
C2-C3-C4,112.4
C3-C4-C5,111.7
C4-C5-C6,109.1
C5-C6-C7,119.4
C5-C6-C19,111.7
C7-C6-C19,103.6
C6-C7-C8,113.0
C6-C7-C17,103.9
C8-C7-C17,111.5
C7-C8-C9,111.3
C8-C9-O10,105.7

N[C@H]1CCC[C@H]2[C@@H]1C[C@H]1CC[C@H](OC(F)(F)F)C[C@H]12

bond,length (Å)
N1-C2,1.463
C2-C3,1.528
C3-C4,1.541
C4-C5,1.526
C5-C6,1.525
C6-C7,1.561
C7-C8,1.538
C8-C9,1.531
C9-C10,1.525
C10-C11,1.525
C11-C12,1.518
C12-O13,1.459
O13-C14,1.330
C14-F15,1.342
C14-F16,1.342
C14-F17,1.323
C12-C18,1.517
C18-C19,1.530
C7-C2,1.520
C19-C9,1.536
C19-C6,1.539
N1-H20,1.012
N1-H21,1.013
C2-H22,1.100
C3-H23,1.091
C3-H24,1.092
C4-H25,1.090
C4-H26,1.092
C5-H27,1.092
C5-H28,1.092
C6-H29,1.094
C7-H30,1.093
C8-H31,1.095
C8-H32,1.090
C9-H33,1.095
C10-H34,1.092
C10-H35,1.091
C11-H36,1.093
C11-H37,1.089
C12-H38,1.090
C18-H39,1.090
C18-H40,1.093
C19-H41,1.092

angle,value (degrees)
N1-C2-C3,108.8
N1-C2-C7,109.6
C3-C2-C7,110.9
C2-C3-C4,113.1
C3-C4-C5,111.7
C4-C5-C6,109.2
C5-C6-C7,112.6
C5-C6-C19,117.2
C7-C6-C19,105.8
C6-C7-C8,105.5
C6-C7-C2,112.1
C8-C7-C2,113.7
C7-C8-C9,104.8
C8-C9-C10,115.9

N[C@H]1CCC[C@H]2C[C@H](CCO)OC[C@H]21

bond,length (Å)
N1-C2,1.462
C2-C3,1.522
C3-C4,1.524
C4-C5,1.524
C5-C6,1.530
C6-C7,1.530
C7-C8,1.523
C8-C9,1.522
C9-C10,1.522
C10-O11,1.415
C8-O12,1.428
O12-C13,1.423
C13-C14,1.524
C14-C2,1.530
C14-C6,1.535
N1-H15,1.012
N1-H16,1.013
C2-H17,1.101
C3-H18,1.092
C3-H19,1.093
C4-H20,1.094
C4-H21,1.090
C5-H22,1.093
C5-H23,1.092
C6-H24,1.095
C7-H25,1.092
C7-H26,1.093
C8-H27,1.098
C9-H28,1.091
C9-H29,1.093
C10-H30,1.095
C10-H31,1.089
O11-H32,0.964
C13-H33,1.085
C13-H34,1.095
C14-H35,1.097

angle,value (degrees)
N1-C2-C3,109.7
N1-C2-C14,109.9
C3-C2-C14,112.0
C2-C3-C4,110.7
C3-C4-C5,110.7
C4-C5-C6,111.6
C5-C6-C7,112.5
C5-C6-C14,111.9
C7-C6-C14,109.3
C6-C7-C8,112.1
C7-C8-C9,113.9
C7-C8-O12,110.0
C9-C8-O12,107.7
C8-C9-C10,115.1

N[C@H]1CCC[C@H]2C[C@H](CCO)OC[C@@H]21

bond,length (Å)
N1-C2,1.463
C2-C3,1.520
C3-C4,1.523
C4-C5,1.523
C5-C6,1.524
C6-C7,1.534
C7-C8,1.528
C8-C9,1.515
C9-C10,1.520
C10-O11,1.415
C8-O12,1.429
O12-C13,1.424
C13-C14,1.534
C14-C2,1.525
C14-C6,1.528
N1-H15,1.012
N1-H16,1.012
C2-H17,1.102
C3-H18,1.093
C3-H19,1.093
C4-H20,1.094
C4-H21,1.090
C5-H22,1.095
C5-H23,1.092
C6-H24,1.095
C7-H25,1.093
C7-H26,1.092
C8-H27,1.099
C9-H28,1.092
C9-H29,1.093
C10-H30,1.089
C10-H31,1.097
O11-H32,0.964
C13-H33,1.095
C13-H34,1.092
C14-H35,1.096

angle,value (degrees)
N1-C2-C3,109.2
N1-C2-C14,109.5
C3-C2-C14,110.8
C2-C3-C4,111.2
C3-C4-C5,110.4
C4-C5-C6,111.9
C5-C6-C7,111.6
C5-C6-C14,111.3
C7-C6-C14,109.5
C6-C7-C8,111.5
C7-C8-C9,113.3
C7-C8-O12,109.1
C9-C8-O12,108.3
C8-C9-C10,113.3

N[C@H]1CCC[C@H]2CC[C@H](OC(=O)c3ccccn3)[C@H]21

bond,length (Å)
N1-C2,1.462
C2-C3,1.522
C3-C4,1.523
C4-C5,1.524
C5-C6,1.528
C6-C7,1.531
C7-C8,1.537
C8-C9,1.538
C9-O10,1.445
O10-C11,1.327
C11=O12,1.209
C11-C13,1.501
C13:C14,1.392
C14:C15,1.387
C15:C16,1.388
C16:C17,1.391
C17:N18,1.333
C9-C19,1.530
C19-C2,1.525
C19-C6,1.535
N18:C13,1.336
N1-H20,1.013
N1-H21,1.012
C2-H22,1.100
C3-H23,1.093
C3-H24,1.093
C4-H25,1.094
C4-H26,1.090
C5-H27,1.095
C5-H28,1.092
C6-H29,1.093
C7-H30,1.091
C7-H31,1.090
C8-H32,1.088
C8-H33,1.089
C9-H34,1.087
C14-H35,1.079
C15-H36,1.080
C16-H37,1.080
C17-H38,1.082
C19-H39,1.095

angle,value (degrees)
N1-C2-C3,109.4
N1-C2-C19,109.4
C3-C2-C19,111.9
C2-C3-C4,111.2
C3-C4-C5,109.9
C4-C5-C6,111.7
C5-C6-C7,112.2
C5-C6-C19,112.1
C7-C6-C19,101.9
C6-C7-C8,104.1
C7-C8-C9,105.5
C8-C9-O10,112.3
C8-C9-C19,106.4
O10-C9-C19,106.4

N[C@H]1CCC[C@H]2CC[C@@H](OC(=O)c3ccccn3)[C@@H]21

bond,length (Å)
N1-C2,1.459
C2-C3,1.528
C3-C4,1.527
C4-C5,1.529
C5-C6,1.516
C6-C7,1.522
C7-C8,1.535
C8-C9,1.543
C9-O10,1.445
O10-C11,1.324
C11=O12,1.212
C11-C13,1.500
C13:C14,1.392
C14:C15,1.387
C15:C16,1.388
C16:C17,1.391
C17:N18,1.332
C9-C19,1.531
C19-C2,1.519
C19-C6,1.529
N18:C13,1.335
N1-H20,1.013
N1-H21,1.012
C2-H22,1.102
C3-H23,1.094
C3-H24,1.093
C4-H25,1.094
C4-H26,1.091
C5-H27,1.095
C5-H28,1.092
C6-H29,1.099
C7-H30,1.089
C7-H31,1.092
C8-H32,1.090
C8-H33,1.088
C9-H34,1.089
C14-H35,1.079
C15-H36,1.080
C16-H37,1.080
C17-H38,1.082
C19-H39,1.097

angle,value (degrees)
N1-C2-C3,109.0
N1-C2-C19,111.2
C3-C2-C19,108.2
C2-C3-C4,113.1
C3-C4-C5,111.7
C4-C5-C6,109.2
C5-C6-C7,119.0
C5-C6-C19,111.0
C7-C6-C19,102.3
C6-C7-C8,102.4
C7-C8-C9,105.8
C8-C9-O10,107.9
C8-C9-C19,105.7
O10-C9-C19,111.1